## Bond strengths, computed (isolated molecules, 298.15 K, ±2 kJ/mol)

### CCc1cccc(CCC(=O)OC)c1

bond: radicals formed | bond dissociation enthalpy (kJ/mol)
- C-C: [CH2]c1cccc(CC)c1 + [CH2]C(=O)OC | 312.4
- C-C: [CH3] + [CH2]c1cccc(CCC(=O)OC)c1 | 325.1
- C-H: C[CH]c1cccc(CCC(=O)OC)c1 + [H] | 367.2
- C-O: CCc1cccc(CCC([O])=O)c1 + [CH3] | 367.4
- C-H: CCc1cccc([CH]CC(=O)OC)c1 + [H] | 374.0
- C-H: CCc1cccc(C[CH]C(=O)OC)c1 + [H] | 395.0
- C-C: [CH2]Cc1cccc(CC)c1 + CO[C]=O | 397.0
- C-H: [CH2]OC(=O)CCc1cccc(CC)c1 + [H] | 416.1
- C-O: CCc1cccc(CC[C]=O)c1 + C[O] | 420.8
- C-H: [CH2]Cc1cccc(CCC(=O)OC)c1 + [H] | 426.1
- C-C: [CH2]C + COC(=O)CCc1c[c]ccc1 | 428.1
- C-C: CCc1c[c]ccc1 + [CH2]CC(=O)OC | 432.4
- C-H: CCc1c[c]cc(CCC(=O)OC)c1 + [H] | 470.0
- C-H: CCc1[c]c(CCC(=O)OC)ccc1 + [H] | 470.7
- C-H: CCc1cc[c]c(CCC(=O)OC)c1 + [H] | 471.1
- C-H: CCc1[c]ccc(CCC(=O)OC)c1 + [H] | 471.8

### OCCSCC1CCC1

- C-S: OCC[S] + [CH2]C1CCC1 | 307.0
- C-S: [CH2]CO + [S]CC1CCC1 | 315.5
- C-C: [CH2]O + [CH2]SCC1CCC1 | 336.5
- C-C: [CH2]SCCO + [CH]1CCC1 | 349.2
- C-H: OCCS[CH]C1CCC1 + [H] | 385.9
- C-H: O[CH]CSCC1CCC1 + [H] | 391.5
- C-H: OC[CH]SCC1CCC1 + [H] | 392.5
- C-O: [OH] + [CH2]CSCC1CCC1 | 397.0
- C-H: OCCSC[C]1CCC1 + [H] | 405.1
- C-H: OCCSCC1C[CH]C1 + [H] | 418.4
- C-H: OCCSCC1[CH]CC1 + [H] | 420.5
- O-H: [O]CCSCC1CCC1 + [H] | 443.7

### C=CCC(Cl)CCO

- C-C: [CH2]C=C + OCC[CH]Cl | 310.7
- C-Cl: C=CC[CH]CCO + [Cl] | 360.5
- C-C: [CH2]C(Cl)CC=C + [CH2]O | 364.5
- C-H: C=C[CH]C(Cl)CCO + [H] | 366.4
- C-C: C=CC[CH]Cl + [CH2]CO | 374.6
- C-O: [CH2]CC(Cl)CC=C + [OH] | 397.2
- C-H: C=CCC(Cl)C[CH]O + [H] | 397.6
- C-H: C=CC[C](Cl)CCO + [H] | 404.7
- C-H: C=CCC(Cl)[CH]CO + [H] | 414.2
- C-C: [CH]=C + [CH2]C(Cl)CCO | 419.0
- O-H: C=CCC(Cl)CC[O] + [H] | 443.3
- C-H: C=[C]CC(Cl)CCO + [H] | 453.8
- C-H: [CH]=CCC(Cl)CCO + [H] | 468.1

### CSc1[nH]cc2c1CCCC2

- C-S: [CH3] + [S]c1[nH]cc2c1CCCC2 | 232.6
- C-H: CSc1[nH]cc2c1[CH]CCC2 + [H] | 363.0
- C-H: CSc1[nH]cc2c1CCC[CH]2 + [H] | 366.1
- N-H: CSC1=C2CCCCC2=C[N]1 + [H] | 367.4
- C-H: [CH2]Sc1[nH]cc2c1CCCC2 + [H] | 397.5
- C-S: C[S] + [c]1[nH]cc2c1CCCC2 | 398.3
- C-H: CSc1[nH]cc2c1CC[CH]C2 + [H] | 413.7
- C-H: CSc1[nH]cc2c1C[CH]CC2 + [H] | 413.8
- C-H: CSc1[nH][c]c2c1CCCC2 + [H] | 496.7